## Calculated electron affinities of radicals (gas phase, 298.15 K, machine-learned potential, ±0.5 kcal/mol)

radical: anion; electron affinity (kcal/mol)
CCC1C[C](O)C(=O)O1: CCC1C[C-](O)C(=O)O1; 29.0
C[C](N=[N+]=[N-])C(C)=O: CC(=O)[C-](C)N=[N+]=[N-]; 39.4
[CH2]C(=O)C(C)N=[N+]=[N-]: [CH2-]C(=O)C(C)N=[N+]=[N-]; 52.7
CCC1CC([O])C(=O)O1: CCC1CC([O-])C(=O)O1; 60.2
[C]#CCN(C=O)CSC: [C-]#CCN(C=O)CSC; 81.2